Enthalpies of isomers (calculated, isolated molecules, 298.15 K)

C5H8ClNO3 (±0.02 eV):

isomer	enthalpy above the lowest of these (eV)
NC(=O)CC(=O)OCCCl	0.000
CC(=O)OCNC(=O)CCl	0.045
CC(=O)NCOC(=O)CCl	0.190
CC(=O)OCC(=O)NCCl	0.194
COC(=O)CC(=O)NCCl	0.219
CC(=O)NCC(=O)OCCl	0.243
CN(CC(=O)O)C(=O)CCl	0.268
COC(=O)CNC(=O)CCl	0.291
O=C(CCO)O/N=C/CCl	2.485
O=C(CCCl)O/N=C/CO	2.512
O=C(CCCO)O/N=C\Cl	2.561
COC/C=N\OC(=O)CCl	3.156

C14H14ClNOS (±0.012 eV):

isomer	enthalpy above the lowest of these (eV)
CO/C(Cc1cccs1)=N/Cc1ccc(Cl)cc1	0.000
CO/C(Cc1cccs1)=N\Cc1ccc(Cl)cc1	0.192

C6H7F2NO2 (±0.009 eV):

isomer	enthalpy above the lowest of these (eV)
C=C/C=N/OC(=O)CC(F)F	0.000
C=C/C=N\OC(=O)CC(F)F	0.029

C14H18N2O4 (±0.013 eV):

isomer	enthalpy above the lowest of these (eV)
COC(=O)[C@H]1OCCC[C@H]1NC(=O)Nc1ccccc1	0.000
COC(=O)[C@H]1OCCC[C@@H]1NC(=O)Nc1ccccc1	0.086